Enthalpies of isomers (computed, gas phase, 298.15 K)

C9H13N3O (±0.2 kcal/mol):

isomer	ΔH relative to the lowest isomer listed (kcal/mol)
C=C[C@H]1CCC[C@@H](C(=O)N=[N+]=[N-])C1	0.0
C=C[C@H]1CCC[C@H](C(=O)N=[N+]=[N-])C1	1.6

C6H7N3O2S (±0.5 kcal/mol):

isomer	ΔH relative to the lowest isomer listed (kcal/mol)
CC(=O)Nc1nc(C(N)=O)cs1	0.0
CC(=O)c1n[nH]c(/C=N\O)c1S	71.9

C12H19NO2S (±0.7 kcal/mol):

isomer	ΔH relative to the lowest isomer listed (kcal/mol)
CC(=O)[C@H]1CC[C@@]2(C(N)=O)CCC[C@H]2SC1	0.0
COC(=O)C1(S[C@H]2C[C@H]3CCN[C@H]32)CCC1	49.7
CCNS(=O)(=O)c1cccc(C(C)(C)C)c1	16.6
COc1coc(N(C)[C@@H]2CC[C@@H](S)CC2)c1	48.4
O=C(N[C@H]1CCCCO1)[C@@H]1C[C@H]2CCS[C@H]21	22.5

C8H9FOS (±0.2 kcal/mol):

isomer	ΔH relative to the lowest isomer listed (kcal/mol)
O[C@H](/C=C/CF)c1cccs1	0.0
O[C@H](/C=C\CF)c1cccs1	2.7

C16H23N3 (±0.3 kcal/mol):

isomer	ΔH relative to the lowest isomer listed (kcal/mol)
c1ccc(/N=N/[C@H]2CNC[C@H]3CCCCC[C@H]32)cc1	1.6
c1ccc(/N=N/[C@H]2CNC[C@@H]3CCCCC[C@@H]32)cc1	1.9
c1ccc(/N=N/[C@H]2CNC[C@@H]3CCCCC[C@H]32)cc1	1.4
c1ccc(/N=N/[C@H]2CNC[C@H]3CCCCC[C@@H]32)cc1	0.0

C10H16O2 (±0.2 kcal/mol):

isomer	ΔH relative to the lowest isomer listed (kcal/mol)
CC(C)(C)/C=C(/C(=O)O)C1CC1	0.0
CC(C)(C)/C=C(\C(=O)O)C1CC1	0.5

C10H12N2O (±0.6 kcal/mol):

isomer	ΔH relative to the lowest isomer listed (kcal/mol)
NC(=O)[C@H]1C[N@]1Cc1ccccc1	9.1
NC(=O)[C@H]1CC[C@@H]1c1ccncc1	0.0
CC(=O)[C@H]1CN1c1ccc(N)cc1	20.6
COc1ccc([C@H]2CCN=N2)cc1	32.6
NC(=O)N1C[C@H]1Cc1ccccc1	0.6
CC(=O)N[C@@H]1C=C[C@H](CC#N)C=C1	6.0

C13H17NS (±0.7 kcal/mol):

isomer	ΔH relative to the lowest isomer listed (kcal/mol)
c1ccc(C[C@H]2N[C@H]3CC[C@H]3CS2)cc1	0.0
C=C[C@H](S/C=C/N(C)C)c1ccccc1	18.3